Computed tautomers (isolated molecules, 298.15 K, from a machine-learned potential, ±0.4 kcal/mol):

| tautomer A | tautomer B | ΔH (A to B) (kcal/mol) | ΔG (A to B) (kcal/mol) | B at equilibrium (%) |
| --- | --- | --- | --- | --- |
| OC(O)=CCC(F)(F)F | O=C(O)CCC(F)(F)F | -24.8 | -25.3 | >99 |
| O=C(O)CCC=C(O)O | O=C(O)CCCC(=O)O | -21.1 | -21.5 | >99 |
| OC(O)=CCC=C(O)O | O=C(O)CCCC(=O)O | -50.2 | -49.7 | >99 |
| O=[N+]([O-])c1ccc(CC=C(O)O)cc1 | O=C(O)CCc1ccc([N+](=O)[O-])cc1 | -25.4 | -24.9 | >99 |